Conformers, computed (gas phase, atoms numbered as in the SMILES, hydrogens last, machine-learned potential, ±0.004 eV)

CC(=O)NC1=CCC[C@H]1c1ccc(C#N)cc1:

| conformer | shape | relative energy (eV) |
| --- | --- | --- |
| 1 | C1-C2-N4-C5 -175°; C2-N4-C5-C6 -2°; C8-C9-C10-C11 69° | 0.000 |
| 2 | C1-C2-N4-C5 -177°; C2-N4-C5-C6 -3°; C8-C9-C10-C11 -105° | 0.024 |
| 3 | C1-C2-N4-C5 -179°; C2-N4-C5-C6 163°; C8-C9-C10-C11 -120° | 0.040 |
| 4 | C1-C2-N4-C5 4°; C2-N4-C5-C6 15°; C8-C9-C10-C11 -110° | 0.123 |
| 5 | C1-C2-N4-C5 2°; C2-N4-C5-C6 6°; C8-C9-C10-C11 -113° | 0.151 |

C1NC[C@]23NCC[C@H]2NCO[C@H]3N1:

| conformer | shape | relative energy (eV) |
| --- | --- | --- |
| 1 | N5 on C4 axial; C8 on C4 equatorial; O11 on C12 equatorial; C3 on C4 equatorial; N5 on C4 axial; C7 on C8 equatorial; N13 on C12 equatorial | 0.000 |
| 2 | N5 on C4 axial; C8 on C4 equatorial; O11 on C12 equatorial; C3 on C4 equatorial; N5 on C4 axial; C7 on C8 equatorial; N13 on C12 equatorial | 0.141 |

C1NC[C@]23NCC[C@H]2NCO[C@@H]3N1:

| conformer | shape | relative energy (eV) |
| --- | --- | --- |
| 1 | differs in other angles | 0.000 |
| 2 | differs in other angles | 0.176 |
| 3 | differs in other angles | 0.226 |
| 4 | differs in other angles | 0.244 |
| 5 | differs in other angles | 0.248 |

CN(CC=O)C(=O)C[N+](=O)[O-]:

| conformer | shape | relative energy (eV) |
| --- | --- | --- |
| 1 | C1-N2-C3-C4 -74°; N2-C3-C4-O5 2°; C1-N2-C6-O7 166°; N2-C6-C8-N9 -174°; C6-C8-N9-O10 -93° | 0.000 |
| 2 | C1-N2-C3-C4 -80°; N2-C3-C4-O5 3°; C1-N2-C6-O7 166°; N2-C6-C8-N9 -82°; C6-C8-N9-O10 -96° | 0.003 |
| 3 | C1-N2-C3-C4 -79°; N2-C3-C4-O5 149°; C1-N2-C6-O7 171°; N2-C6-C8-N9 66°; C6-C8-N9-O10 -156° | 0.015 |
| 4 | C1-N2-C3-C4 -90°; N2-C3-C4-O5 -13°; C1-N2-C6-O7 -7°; N2-C6-C8-N9 89°; C6-C8-N9-O10 -67° | 0.025 |
| 5 | C1-N2-C3-C4 81°; N2-C3-C4-O5 -3°; C1-N2-C6-O7 -168°; N2-C6-C8-N9 -85°; C6-C8-N9-O10 -84° | 0.044 |

COC[Si@](C)(CN)[C@H]1CO[C@@H](N)C[C@@H](B(O)O)C1:

| conformer | shape | relative energy (eV) |
| --- | --- | --- |
| 1 | C1-O2-C3-Si4 180°; O2-C3-Si4-C5 -169°; C3-Si4-C6-N7 68°; Si4-C6-N7-H29 68°; C3-Si4-C8-C9 171° | 0.000 |
| 2 | C1-O2-C3-Si4 -177°; O2-C3-Si4-C5 -177°; C3-Si4-C6-N7 68°; Si4-C6-N7-H29 -174°; C3-Si4-C8-C9 74° | 0.078 |
| 3 | C1-O2-C3-Si4 -178°; O2-C3-Si4-C5 179°; C3-Si4-C6-N7 160°; Si4-C6-N7-H29 -56°; C3-Si4-C8-C9 160° | 0.180 |
| 4 | C1-O2-C3-Si4 177°; O2-C3-Si4-C5 51°; C3-Si4-C6-N7 -76°; Si4-C6-N7-H29 -71°; C3-Si4-C8-C9 -96° | 0.228 |
| 5 | C1-O2-C3-Si4 85°; O2-C3-Si4-C5 166°; C3-Si4-C6-N7 -65°; Si4-C6-N7-H29 -65°; C3-Si4-C8-C9 -176° | 0.256 |